Effects of one substituent (computed, isolated molecules, 298.15 K, machine-learned potential, ±0.5 kcal/mol)

**Bond dissociation enthalpy**

substituent,molecule,product,bond dissociation enthalpy (kcal/mol)
methylthio,CSC(C)CN,[CH2]C(C)SC + [NH2],85.2
methylsulfonyl,CC(CN)S(C)(=O)=O,[CH2]C(C)S(C)(=O)=O + [NH2],85.4
propargyl,C#CCC(C)CN,C#CCC([CH2])C + [NH2],86.2
phenyl,CC(CN)c1ccccc1,[CH2]C(C)c1ccccc1 + [NH2],86.6
4-pyridyl,CC(CN)c1ccncc1,[CH2]C(C)c1ccncc1 + [NH2],86.6
formyl,CC(C=O)CN,[CH2]C(C)C=O + [NH2],86.8
2-oxopropyl,CC(=O)CC(C)CN,[CH2]C(C)CC(C)=O + [NH2],87.3
acetoxy,CC(=O)OC(C)CN,[CH2]C(C)OC(C)=O + [NH2],87.3
methoxy,COC(C)CN,[CH2]C(C)OC + [NH2],87.7
nitro,CC(CN)[N+](=O)[O-],[CH2]C(C)[N+](=O)[O-] + [NH2],87.8
cyano,CC(C#N)CN,[CH2]C(C)C#N + [NH2],87.9
hydroxymethyl,CC(CN)CO,[CH2]C(C)CO + [NH2],88.4

**Deprotonation enthalpy**

substituent,molecule,product,deprotonation enthalpy (kcal/mol)
4-cyanophenyl,C=C(C)CC(=O)CC(O)c1ccc(C#N)cc1,C=C(C)CC(=O)[CH-]C(O)c1ccc(C#N)cc1,343.3
hydroxymethyl,C=C(C)CC(=O)CC(O)CO,C=C(C)CC(=O)[CH-]C(O)CO,346.5
methoxy,C=C(C)CC(=O)CC(O)OC,C=C(C)CC(=O)[CH-]C(O)OC,350.3
phenyl,C=C(C)CC(=O)CC(O)c1ccccc1,C=C(C)CC(=O)[CH-]C(O)c1ccccc1,351.0
cyclopropyl,C=C(C)CC(=O)CC(O)C1CC1,C=C(C)CC(=O)[CH-]C(O)C1CC1,352.9
H,C=C(C)CC(=O)CCO,C=C(C)CC(=O)[CH-]CO,355.4

substituent,molecule,product,deprotonation enthalpy (kcal/mol)
nitro,O=[N+]([O-])CNS(=O)(=O)CS,O=[N+]([O-])C[N-]S(=O)(=O)CS,325.5
carboxy,O=C(O)CNS(=O)(=O)CS,O=C(O)C[N-]S(=O)(=O)CS,328.5
cyano,N#CCNS(=O)(=O)CS,N#CC[N-]S(=O)(=O)CS,329.9
acetoxy,CC(=O)OCNS(=O)(=O)CS,CC(=O)OC[N-]S(=O)(=O)CS,333.5
formyl,O=CCNS(=O)(=O)CS,O=CC[N-]S(=O)(=O)CS,335.2
acetamido,CC(=O)NCNS(=O)(=O)CS,CC(=O)NC[N-]S(=O)(=O)CS,335.6
methylthio,CSCNS(=O)(=O)CS,CSC[N-]S(=O)(=O)CS,336.1
methoxycarbonyl,COC(=O)CNS(=O)(=O)CS,COC(=O)C[N-]S(=O)(=O)CS,339.4
amino,NCNS(=O)(=O)CS,NC[N-]S(=O)(=O)CS,339.5
aminomethyl,NCCNS(=O)(=O)CS,NCC[N-]S(=O)(=O)CS,339.8
cyclopropyl,O=S(=O)(CS)NCC1CC1,O=S(=O)(CS)[N-]CC1CC1,342.2
methyl,CCNS(=O)(=O)CS,CC[N-]S(=O)(=O)CS,342.3